**Conformers of CC(=N)OCC(=O)O (computed, isolated molecules, atoms numbered as in the SMILES, hydrogens last, ±0.1 kcal/mol)**

conformer: shape | ΔE (kcal/mol)
1: C1-C2-O4-C5 -176°; C2-O4-C5-C6 72°; O4-C5-C6-O7 13°; C5-C6-O8-H15 -178° | 0.00
2: C1-C2-O4-C5 169°; C2-O4-C5-C6 84°; O4-C5-C6-O7 118°; C5-C6-O8-H15 -1°; hydrogen bond O8-H···N3 1.79 Å | 0.12
3: C1-C2-O4-C5 -179°; C2-O4-C5-C6 71°; O4-C5-C6-O7 -166°; C5-C6-O8-H15 179° | 0.76
4: C1-C2-O4-C5 180°; C2-O4-C5-C6 177°; O4-C5-C6-O7 -2°; C5-C6-O8-H15 180° | 1.62
5: C1-C2-O4-C5 180°; C2-O4-C5-C6 -178°; O4-C5-C6-O7 -179°; C5-C6-O8-H15 -1° | 2.21